Conformers, computed (gas phase, atoms numbered as in the SMILES, hydrogens last, from a machine-learned potential, ±0.1 kcal/mol):

**CC(=O)[C@H]1[C@@H](NC(=O)Nc2ccc3occc3c2)N[C@H](F)[C@H]1NN**

{"conformer": "1", "shape": "C1-C2-C4-C5 87°; C4-C5-N6-C7 -86°; C5-N6-C7-O8 -10°; N6-C7-N9-C10 -172°; C7-N9-C10-C11 -12°; hydrogen bond N23-H···O3 2.04 Å", "relative_energy_kcal_per_mol": 0.00}
{"conformer": "2", "shape": "C1-C2-C4-C5 -175°; C4-C5-N6-C7 -177°; C5-N6-C7-O8 -11°; N6-C7-N9-C10 172°; C7-N9-C10-C11 27°; hydrogen bond N6-H···O3 1.93 Å", "relative_energy_kcal_per_mol": 0.69}
{"conformer": "3", "shape": "C1-C2-C4-C5 60°; C4-C5-N6-C7 -122°; C5-N6-C7-O8 -4°; N6-C7-N9-C10 1°; C7-N9-C10-C11 -62°; hydrogen bond N24-H···O3 2.02 Å", "relative_energy_kcal_per_mol": 2.86}
{"conformer": "4", "shape": "C1-C2-C4-C5 148°; C4-C5-N6-C7 -91°; C5-N6-C7-O8 -8°; N6-C7-N9-C10 -179°; C7-N9-C10-C11 -176°; hydrogen bond N6-H···O3 2.13 Å", "relative_energy_kcal_per_mol": 5.46}
{"conformer": "5", "shape": "C1-C2-C4-C5 155°; C4-C5-N6-C7 -81°; C5-N6-C7-O8 -8°; N6-C7-N9-C10 178°; C7-N9-C10-C11 24°; hydrogen bond N6-H···O3 2.13 Å", "relative_energy_kcal_per_mol": 7.40}

**CC(=O)[C@H]1[C@H](NC(=O)c2cncc(N)n2)S[C@H]2SCC[C@@]21N**

{"conformer": "1", "shape": "C1-C2-C4-C5 180°; C4-C5-N6-C7 -59°; C5-N6-C7-O8 4°; N6-C7-C9-C10 -179°; C12-C13-N14-H31 25°", "relative_energy_kcal_per_mol": 0.00}
{"conformer": "2", "shape": "C1-C2-C4-C5 -22°; C4-C5-N6-C7 127°; C5-N6-C7-O8 -7°; N6-C7-C9-C10 179°; C12-C13-N14-H31 -25°", "relative_energy_kcal_per_mol": 1.70}
{"conformer": "3", "shape": "C1-C2-C4-C5 49°; C4-C5-N6-C7 124°; C5-N6-C7-O8 -11°; N6-C7-C9-C10 176°; C12-C13-N14-H31 163°", "relative_energy_kcal_per_mol": 1.86}
{"conformer": "4", "shape": "C1-C2-C4-C5 177°; C4-C5-N6-C7 160°; C5-N6-C7-O8 -7°; N6-C7-C9-C10 176°; C12-C13-N14-H31 -25°", "relative_energy_kcal_per_mol": 3.39}

**CC(=O)[C@H]1[C@H](NC(=O)c2cncc(N)n2)S[C@@H]2SCC[C@]21N**

{"conformer": "1", "shape": "C1-C2-C4-C5 135°; C4-C5-N6-C7 66°; C5-N6-C7-O8 -1°; N6-C7-C9-C10 -178°; C12-C13-N14-H31 -25°", "relative_energy_kcal_per_mol": 0.00}
{"conformer": "2", "shape": "C1-C2-C4-C5 136°; C4-C5-N6-C7 67°; C5-N6-C7-O8 -1°; N6-C7-C9-C10 -178°; C12-C13-N14-H31 -165°", "relative_energy_kcal_per_mol": 0.01}
{"conformer": "3", "shape": "C1-C2-C4-C5 150°; C4-C5-N6-C7 -57°; C5-N6-C7-O8 5°; N6-C7-C9-C10 -177°; C12-C13-N14-H31 -25°; hydrogen bond N22-H···O8 2.08 Å", "relative_energy_kcal_per_mol": 0.09}
{"conformer": "4", "shape": "C1-C2-C4-C5 79°; C4-C5-N6-C7 94°; C5-N6-C7-O8 3°; N6-C7-C9-C10 -178°; C12-C13-N14-H31 163°", "relative_energy_kcal_per_mol": 0.30}
{"conformer": "5", "shape": "C1-C2-C4-C5 137°; C4-C5-N6-C7 67°; C5-N6-C7-O8 -1°; N6-C7-C9-C10 -179°; C12-C13-N14-H31 -165°", "relative_energy_kcal_per_mol": 2.01}

**CC(=O)[C@H]1[C@H](NC(=O)c2cncc(N)n2)S[C@@H]2SCC[C@@]21N**

{"conformer": "1", "shape": "C1-C2-C4-C5 89°; C4-C5-N6-C7 76°; C5-N6-C7-O8 -5°; N6-C7-C9-C10 178°; C12-C13-N14-H31 -25°; hydrogen bond N22-H···O3 2.24 Å", "relative_energy_kcal_per_mol": 0.00}
{"conformer": "2", "shape": "C1-C2-C4-C5 -25°; C4-C5-N6-C7 125°; C5-N6-C7-O8 -7°; N6-C7-C9-C10 177°; C12-C13-N14-H31 25°", "relative_energy_kcal_per_mol": 0.20}
{"conformer": "3", "shape": "C1-C2-C4-C5 145°; C4-C5-N6-C7 64°; C5-N6-C7-O8 2°; N6-C7-C9-C10 -176°; C12-C13-N14-H31 -25°", "relative_energy_kcal_per_mol": 0.53}
{"conformer": "4", "shape": "C1-C2-C4-C5 133°; C4-C5-N6-C7 71°; C5-N6-C7-O8 -5°; N6-C7-C9-C10 179°; C12-C13-N14-H31 -25°", "relative_energy_kcal_per_mol": 2.79}

**CC(=O)[C@H]1[C@@H](NC(=O)c2cncc(N)n2)S[C@H]2SCC[C@]21N**

{"conformer": "1", "shape": "C1-C2-C4-C5 38°; C4-C5-N6-C7 -126°; C5-N6-C7-O8 12°; N6-C7-C9-C10 -178°; C12-C13-N14-H31 -26°", "relative_energy_kcal_per_mol": 0.00}
{"conformer": "2", "shape": "C1-C2-C4-C5 85°; C4-C5-N6-C7 -92°; C5-N6-C7-O8 5°; N6-C7-C9-C10 -177°; C12-C13-N14-H31 -25°", "relative_energy_kcal_per_mol": 0.68}
{"conformer": "3", "shape": "C1-C2-C4-C5 58°; C4-C5-N6-C7 -121°; C5-N6-C7-O8 13°; N6-C7-C9-C10 -175°; C12-C13-N14-H31 -164°", "relative_energy_kcal_per_mol": 0.98}
{"conformer": "4", "shape": "C1-C2-C4-C5 2°; C4-C5-N6-C7 -121°; C5-N6-C7-O8 12°; N6-C7-C9-C10 -175°; C12-C13-N14-H31 167°", "relative_energy_kcal_per_mol": 4.27}
{"conformer": "5", "shape": "C1-C2-C4-C5 -67°; C4-C5-N6-C7 -87°; C5-N6-C7-O8 11°; N6-C7-C9-C10 -177°; C12-C13-N14-H31 -25°", "relative_energy_kcal_per_mol": 6.59}

**CC(=O)[C@H]1[C@H](NO)CC[C@]2(Cl)NC[C@](O)(S(C)(=O)=O)[C@H]12**

{"conformer": "1", "shape": "C1-C2-C4-C5 87°; C4-C5-N6-O7 180°; C5-N6-O7-H27 -124°; C13-C14-O15-H35 65°; C13-C14-S16-C17 163°; C2 on C4 equatorial; N6 on C5 equatorial; Cl11 on C10 equatorial; N12 on C10 axial; C14 on C20 equatorial", "relative_energy_kcal_per_mol": 0.00}
{"conformer": "2", "shape": "C1-C2-C4-C5 86°; C4-C5-N6-O7 171°; C5-N6-O7-H27 126°; C13-C14-O15-H35 65°; C13-C14-S16-C17 162°; C2 on C4 equatorial; N6 on C5 equatorial; Cl11 on C10 equatorial; N12 on C10 axial; C14 on C20 equatorial", "relative_energy_kcal_per_mol": 1.14}
{"conformer": "3", "shape": "C1-C2-C4-C5 -79°; C4-C5-N6-O7 -62°; C5-N6-O7-H27 100°; C13-C14-O15-H35 66°; C13-C14-S16-C17 70°; C2 on C4 equatorial; N6 on C5 equatorial; Cl11 on C10 equatorial; N12 on C10 axial; C14 on C20 equatorial; hydrogen bond O7-H···O3 2.12 Å", "relative_energy_kcal_per_mol": 2.91}
{"conformer": "4", "shape": "C1-C2-C4-C5 -92°; C4-C5-N6-O7 159°; C5-N6-O7-H27 128°; C13-C14-O15-H35 66°; C13-C14-S16-C17 71°; C2 on C4 equatorial; N6 on C5 equatorial; Cl11 on C10 equatorial; N12 on C10 axial; C14 on C20 equatorial; hydrogen bond N6-H···O3 2.08 Å", "relative_energy_kcal_per_mol": 3.46}
{"conformer": "5", "shape": "C1-C2-C4-C5 91°; C4-C5-N6-O7 175°; C5-N6-O7-H27 127°; C13-C14-O15-H35 40°; C13-C14-S16-C17 159°; hydrogen bond O15-H···N12 2.23 Å", "relative_energy_kcal_per_mol": 7.34}